# Computed enthalpies of homolysis (gas phase, 298.15 K, ±0.6 kcal/mol)

## C#Cc1cccc2cc(OC)[nH]c12

bond	radicals formed	enthalpy of homolysis (kcal/mol)
C-O	C#Cc1cccc2cc([O])[nH]c12 + methyl radical, [CH3]	49.2
N-H	C#Cc1cccc2c1[N]C(OC)=C2 + hydrogen atom, [H]	86.3
C-H	C#Cc1cccc2cc(O[CH2])[nH]c12 + hydrogen atom, [H]	99.1
C-O	C#Cc1cccc2c[c][nH]c12 + methoxy radical, C[O]	109.2
C-H	C#Cc1c[c]cc2cc(OC)[nH]c12 + hydrogen atom, [H]	113.1
C-H	C#Cc1cc[c]c2cc(OC)[nH]c12 + hydrogen atom, [H]	113.2
C-H	C#Cc1[c]ccc2cc(OC)[nH]c12 + hydrogen atom, [H]	114.4
C-H	C#Cc1cccc2[c]c(OC)[nH]c12 + hydrogen atom, [H]	120.6
C-H	[C]#Cc1cccc2cc(OC)[nH]c12 + hydrogen atom, [H]	126.0
C-C	[C]#C + COc1cc2ccc[c]c2[nH]1	142.6

## C#Cc1cccc2cc(S(C)(=O)=O)[nH]c12

bond	radicals formed	enthalpy of homolysis (kcal/mol)
C-S	C#Cc1cccc2cc([S](=O)=O)[nH]c12 + methyl radical, [CH3]	72.6
C-S	C#Cc1cccc2c[c][nH]c12 + C[S](=O)=O	88.6
N-H	C#Cc1cccc2c1[N]C(S(C)(=O)=O)=C2 + hydrogen atom, [H]	96.2
C-H	C#Cc1cccc2cc(S([CH2])(=O)=O)[nH]c12 + hydrogen atom, [H]	103.7
C-H	C#Cc1c[c]cc2cc(S(C)(=O)=O)[nH]c12 + hydrogen atom, [H]	113.5
C-H	C#Cc1cc[c]c2cc(S(C)(=O)=O)[nH]c12 + hydrogen atom, [H]	113.8
C-H	C#Cc1[c]ccc2cc(S(C)(=O)=O)[nH]c12 + hydrogen atom, [H]	114.4
C-H	C#Cc1cccc2[c]c(S(C)(=O)=O)[nH]c12 + hydrogen atom, [H]	121.2
C-H	[C]#Cc1cccc2cc(S(C)(=O)=O)[nH]c12 + hydrogen atom, [H]	128.6
C-C	[C]#C + CS(=O)(=O)c1cc2ccc[c]c2[nH]1	142.4

## C#Cc1cccc2cc(SC)[nH]c12

bond	radicals formed	enthalpy of homolysis (kcal/mol)
C-S	C#Cc1cccc2cc([S])[nH]c12 + methyl radical, [CH3]	59.5
N-H	C#Cc1cccc2c1[N]C(SC)=C2 + hydrogen atom, [H]	93.0
C-S	C#Cc1cccc2c[c][nH]c12 + C[S]	93.4
C-H	C#Cc1cccc2cc(S[CH2])[nH]c12 + hydrogen atom, [H]	95.2
C-H	C#Cc1c[c]cc2cc(SC)[nH]c12 + hydrogen atom, [H]	113.3
C-H	C#Cc1cc[c]c2cc(SC)[nH]c12 + hydrogen atom, [H]	113.4
C-H	C#Cc1[c]ccc2cc(SC)[nH]c12 + hydrogen atom, [H]	114.2
C-H	C#Cc1cccc2[c]c(SC)[nH]c12 + hydrogen atom, [H]	120.3
C-H	[C]#Cc1cccc2cc(SC)[nH]c12 + hydrogen atom, [H]	126.6
C-C	[C]#C + CSc1cc2ccc[c]c2[nH]1	142.5

## C=Cc1cc2cccc(-c3ccccc3)c2[nH]1

bond	radicals formed	enthalpy of homolysis (kcal/mol)
N-H	C=CC1=Cc2cccc(-c3ccccc3)c2[N]1 + hydrogen atom, [H]	92.3
C-H	C=[C]c1cc2cccc(-c3ccccc3)c2[nH]1 + hydrogen atom, [H]	103.7
C-H	[CH]=Cc1cc2cccc(-c3ccccc3)c2[nH]1 + hydrogen atom, [H]	111.0
C-H	C=Cc1cc2cccc(-c3[c]cccc3)c2[nH]1 + hydrogen atom, [H]	111.6
C-H	C=Cc1cc2cccc(-c3c[c]ccc3)c2[nH]1 + hydrogen atom, [H]	112.5
C-H	C=Cc1cc2cccc(-c3cc[c]cc3)c2[nH]1 + hydrogen atom, [H]	112.9
C-H	C=Cc1cc2c[c]cc(-c3ccccc3)c2[nH]1 + hydrogen atom, [H]	113.1
C-H	C=Cc1cc2cc[c]c(-c3ccccc3)c2[nH]1 + hydrogen atom, [H]	113.2
C-H	C=Cc1cc2[c]ccc(-c3ccccc3)c2[nH]1 + hydrogen atom, [H]	113.3
C-C	C=Cc1cc2ccc[c]c2[nH]1 + phenyl radical, [c]1ccccc1	119.9
C-H	C=Cc1[c]c2cccc(-c3ccccc3)c2[nH]1 + hydrogen atom, [H]	119.9
C-C	vinyl radical, [CH]=C + [c]1cc2cccc(-c3ccccc3)c2[nH]1	125.1

## C=Cc1cc2cccc(C#N)c2[nH]1

bond	radicals formed	enthalpy of homolysis (kcal/mol)
N-H	C=CC1=Cc2cccc(C#N)c2[N]1 + hydrogen atom, [H]	95.1
C-H	C=[C]c1cc2cccc(C#N)c2[nH]1 + hydrogen atom, [H]	103.6
C-H	[CH]=Cc1cc2cccc(C#N)c2[nH]1 + hydrogen atom, [H]	111.1
C-H	C=Cc1cc2[c]ccc(C#N)c2[nH]1 + hydrogen atom, [H]	113.4
C-H	C=Cc1cc2c[c]cc(C#N)c2[nH]1 + hydrogen atom, [H]	113.7
C-H	C=Cc1cc2cc[c]c(C#N)c2[nH]1 + hydrogen atom, [H]	114.8
C-H	C=Cc1[c]c2cccc(C#N)c2[nH]1 + hydrogen atom, [H]	120.4
C-C	vinyl radical, [CH]=C + N#Cc1cccc2c[c][nH]c12	125.5
C-C	C=Cc1cc2ccc[c]c2[nH]1 + [C]#N	136.7

## C=Cc1cc2cccc(C(C)(C)C)c2[nH]1

bond	radicals formed	enthalpy of homolysis (kcal/mol)
C-C	C=Cc1cc2cccc([C](C)C)c2[nH]1 + methyl radical, [CH3]	75.4
N-H	C=CC1=Cc2cccc(C(C)(C)C)c2[N]1 + hydrogen atom, [H]	89.8
C-C	C=Cc1cc2ccc[c]c2[nH]1 + tert-butyl radical, C[C](C)C	98.6
C-H	[CH2]C(C)(C)c1cccc2cc(C=C)[nH]c12 + hydrogen atom, [H]	100.1
C-H	C=[C]c1cc2cccc(C(C)(C)C)c2[nH]1 + hydrogen atom, [H]	103.7
C-H	[CH]=Cc1cc2cccc(C(C)(C)C)c2[nH]1 + hydrogen atom, [H]	110.9
C-H	C=Cc1cc2cc[c]c(C(C)(C)C)c2[nH]1 + hydrogen atom, [H]	111.2
C-H	C=Cc1cc2c[c]cc(C(C)(C)C)c2[nH]1 + hydrogen atom, [H]	112.9
C-H	C=Cc1cc2[c]ccc(C(C)(C)C)c2[nH]1 + hydrogen atom, [H]	113.4
C-H	C=Cc1[c]c2cccc(C(C)(C)C)c2[nH]1 + hydrogen atom, [H]	120.0
C-C	vinyl radical, [CH]=C + CC(C)(C)c1cccc2c[c][nH]c12	125.1

## C=Cc1cc2cccc(C(C)C)c2[nH]1

bond	radicals formed	enthalpy of homolysis (kcal/mol)
C-C	C=Cc1cc2cccc([CH]C)c2[nH]1 + methyl radical, [CH3]	75.1
C-H	C=Cc1cc2cccc([C](C)C)c2[nH]1 + hydrogen atom, [H]	86.7
N-H	C=CC1=Cc2cccc(C(C)C)c2[N]1 + hydrogen atom, [H]	89.9
C-H	[CH2]C(C)c1cccc2cc(C=C)[nH]c12 + hydrogen atom, [H]	100.0
C-C	C=Cc1cc2ccc[c]c2[nH]1 + isopropyl radical, C[CH]C	101.3
C-H	C=[C]c1cc2cccc(C(C)C)c2[nH]1 + hydrogen atom, [H]	103.6
C-H	[CH]=Cc1cc2cccc(C(C)C)c2[nH]1 + hydrogen atom, [H]	110.9
C-H	C=Cc1cc2cc[c]c(C(C)C)c2[nH]1 + hydrogen atom, [H]	112.3
C-H	C=Cc1cc2c[c]cc(C(C)C)c2[nH]1 + hydrogen atom, [H]	112.9
C-H	C=Cc1cc2[c]ccc(C(C)C)c2[nH]1 + hydrogen atom, [H]	113.3
C-H	C=Cc1[c]c2cccc(C(C)C)c2[nH]1 + hydrogen atom, [H]	119.9
C-C	vinyl radical, [CH]=C + CC(C)c1cccc2c[c][nH]c12	124.6

## C=Cc1cc2cccc(C(N)=O)c2[nH]1

bond	radicals formed	enthalpy of homolysis (kcal/mol)
N-H	C=CC1=Cc2cccc(C(N)=O)c2[N]1 + hydrogen atom, [H]	91.9
C-N	C=Cc1cc2cccc([C]=O)c2[nH]1 + amino radical, [NH2]	99.4
C-H	C=[C]c1cc2cccc(C(N)=O)c2[nH]1 + hydrogen atom, [H]	103.7
C-C	C=Cc1cc2ccc[c]c2[nH]1 + N[C]=O	107.0
C-H	C=Cc1cc2cc[c]c(C(N)=O)c2[nH]1 + hydrogen atom, [H]	111.1
C-H	[CH]=Cc1cc2cccc(C(N)=O)c2[nH]1 + hydrogen atom, [H]	111.6
N-H	C=Cc1cc2cccc(C([NH])=O)c2[nH]1 + hydrogen atom, [H]	112.2
C-H	C=Cc1cc2[c]ccc(C(N)=O)c2[nH]1 + hydrogen atom, [H]	113.1
C-H	C=Cc1cc2c[c]cc(C(N)=O)c2[nH]1 + hydrogen atom, [H]	113.3
C-H	C=Cc1[c]c2cccc(C(N)=O)c2[nH]1 + hydrogen atom, [H]	120.2
C-C	vinyl radical, [CH]=C + NC(=O)c1cccc2c[c][nH]c12	125.1